Calculated electron affinities of radicals (isolated molecules, 298.15 K, from a machine-learned potential, ±1.8 kJ/mol)

radical: anion, electron affinity (kJ/mol)
C=CC1C[C]1C=O: C=CC1C[C-]1C=O, 192.4